Reaction energies (calculated, gas phase, 298.15 K, ±3 kJ/mol)

{"reaction": "O=C(O)c1onnc1C=C(c1ccc[nH]1)C(F)F + C=CC=C (1,3-butadiene) -> O=C(O)c1onnc1C1CC=CCC1(c1ccc[nH]1)C(F)F", "heat_of_reaction_kj_per_mol": -157, "gibbs_energy_of_reaction_kj_per_mol": -94, "log10_k": 16.4}
{"reaction": "O=C(O)c1onnc1C=C(c1ccc[nH]1)C(F)F + O[N+](=O)[O-] (nitric acid) -> O=C(O)c1onnc1C=C(c1[nH]ccc1[N+](=O)[O-])C(F)F + O (water)", "heat_of_reaction_kj_per_mol": -120, "gibbs_energy_of_reaction_kj_per_mol": -113, "log10_k": 19.9}
{"reaction": "O=C(O)c1onnc1C=C(c1ccc[nH]1)C(F)F -> FC(F)C(=Cc1conn1)c1ccc[nH]1 + O=C=O (carbon dioxide)", "heat_of_reaction_kj_per_mol": -38, "gibbs_energy_of_reaction_kj_per_mol": -87, "log10_k": 15.2}
{"reaction": "O=C(O)c1onnc1C=C(c1ccc[nH]1)C(F)F + ClCl (chlorine) -> O=C(O)c1onnc1C=C(c1ccc[nH]1)C(F)(F)Cl + Cl (hydrogen chloride)", "heat_of_reaction_kj_per_mol": -111, "gibbs_energy_of_reaction_kj_per_mol": -108, "log10_k": 18.9}
{"reaction": "O=C(O)n1ccc(F)c1 + O[N+](=O)[O-] (nitric acid) -> O=C(O)n1cc(F)cc1[N+](=O)[O-] + O (water)", "heat_of_reaction_kj_per_mol": -84, "gibbs_energy_of_reaction_kj_per_mol": -76, "log10_k": 13.4}
{"reaction": "O=C(O)n1ccc(F)c1 + O[N+](=O)[O-] (nitric acid) -> O=C(O)n1cc(F)c([N+](=O)[O-])c1 + O (water)", "heat_of_reaction_kj_per_mol": -98, "gibbs_energy_of_reaction_kj_per_mol": -93, "log10_k": 16.3}
{"reaction": "O=C(O)n1ccc(F)c1 + ClCl (chlorine) -> O=C(O)n1cc(F)c(Cl)c1 + Cl (hydrogen chloride)", "heat_of_reaction_kj_per_mol": -104, "gibbs_energy_of_reaction_kj_per_mol": -102, "log10_k": 17.9}
{"reaction": "O=C(O)n1ccc(F)c1 + CN (methylamine) -> CNC(=O)n1ccc(F)c1 + O (water)", "heat_of_reaction_kj_per_mol": -27, "gibbs_energy_of_reaction_kj_per_mol": -25, "log10_k": 4.3}
{"reaction": "O=C(O)n1cccn1 + ClCl (chlorine) -> O=C(O)n1nccc1Cl + Cl (hydrogen chloride)", "heat_of_reaction_kj_per_mol": -91, "gibbs_energy_of_reaction_kj_per_mol": -89, "log10_k": 15.7}
{"reaction": "O=C(O)n1cccn1 + CN (methylamine) -> CNC(=O)n1cccn1 + O (water)", "heat_of_reaction_kj_per_mol": -43, "gibbs_energy_of_reaction_kj_per_mol": -43, "log10_k": 7.5}
{"reaction": "O=C(O)n1cccn1 + ClCl (chlorine) -> O=C(O)n1ccc(Cl)n1 + Cl (hydrogen chloride)", "heat_of_reaction_kj_per_mol": -112, "gibbs_energy_of_reaction_kj_per_mol": -110, "log10_k": 19.3}
{"reaction": "O=C(O)n1cccn1 + O[N+](=O)[O-] (nitric acid) -> O=C(O)n1cc([N+](=O)[O-])cn1 + O (water)", "heat_of_reaction_kj_per_mol": -102, "gibbs_energy_of_reaction_kj_per_mol": -97, "log10_k": 17.0}